Bond strengths, computed (gas phase, 298.15 K, from a machine-learned potential, ±2 kJ/mol)

CCc1cnccc1C=O

{"bond": "C-H", "radicals_formed": "CCc1cnc[c]c1C=O + hydrogen atom ([H])", "bond_dissociation_enthalpy_kj_per_mol": 474.4}
{"bond": "C-H", "radicals_formed": "CCc1cn[c]cc1C=O + hydrogen atom ([H])", "bond_dissociation_enthalpy_kj_per_mol": 451.8}
{"bond": "C-H", "radicals_formed": "CCc1[c]nccc1C=O + hydrogen atom ([H])", "bond_dissociation_enthalpy_kj_per_mol": 450.0}
{"bond": "C-C", "radicals_formed": "ethyl radical ([CH2]C) + O=Cc1[c]cncc1", "bond_dissociation_enthalpy_kj_per_mol": 437.5}
{"bond": "C-H", "radicals_formed": "[CH2]Cc1cnccc1C=O + hydrogen atom ([H])", "bond_dissociation_enthalpy_kj_per_mol": 426.6}
{"bond": "C-C", "radicals_formed": "CCc1[c]ccnc1 + formyl radical ([CH]=O)", "bond_dissociation_enthalpy_kj_per_mol": 400.3}
{"bond": "C-H", "radicals_formed": "CCc1cnccc1[C]=O + hydrogen atom ([H])", "bond_dissociation_enthalpy_kj_per_mol": 377.9}
{"bond": "C-H", "radicals_formed": "C[CH]c1cnccc1C=O + hydrogen atom ([H])", "bond_dissociation_enthalpy_kj_per_mol": 363.8}
{"bond": "C-C", "radicals_formed": "methyl radical ([CH3]) + [CH2]c1cnccc1C=O", "bond_dissociation_enthalpy_kj_per_mol": 321.1}

O=C(O)c1ccc2nc(C3CC3)[nH]c2c1

{"bond": "C-C", "radicals_formed": "O=C(O)c1ccc2n[c][nH]c2c1 + [CH]1CC1", "bond_dissociation_enthalpy_kj_per_mol": 504.4}
{"bond": "C-H", "radicals_formed": "O=C(O)c1c[c]c2nc(C3CC3)[nH]c2c1 + hydrogen atom ([H])", "bond_dissociation_enthalpy_kj_per_mol": 480.3}
{"bond": "C-H", "radicals_formed": "O=C(O)c1[c]c2[nH]c(C3CC3)nc2cc1 + hydrogen atom ([H])", "bond_dissociation_enthalpy_kj_per_mol": 479.4}
{"bond": "C-H", "radicals_formed": "O=C(O)c1[c]cc2nc(C3CC3)[nH]c2c1 + hydrogen atom ([H])", "bond_dissociation_enthalpy_kj_per_mol": 477.2}
{"bond": "C-H", "radicals_formed": "O=C(O)c1ccc2nc(C3[CH]C3)[nH]c2c1 + hydrogen atom ([H])", "bond_dissociation_enthalpy_kj_per_mol": 460.0}
{"bond": "C-O", "radicals_formed": "O=[C]c1ccc2nc(C3CC3)[nH]c2c1 + hydroxyl radical ([OH])", "bond_dissociation_enthalpy_kj_per_mol": 457.1}
{"bond": "O-H", "radicals_formed": "[O]C(=O)c1ccc2nc(C3CC3)[nH]c2c1 + hydrogen atom ([H])", "bond_dissociation_enthalpy_kj_per_mol": 455.9}
{"bond": "C-C", "radicals_formed": "O=[C]O + [c]1ccc2nc(C3CC3)[nH]c2c1", "bond_dissociation_enthalpy_kj_per_mol": 454.7}
{"bond": "C-H", "radicals_formed": "O=C(O)c1ccc2nc([C]3CC3)[nH]c2c1 + hydrogen atom ([H])", "bond_dissociation_enthalpy_kj_per_mol": 421.9}
{"bond": "N-H", "radicals_formed": "O=C(O)c1ccc2c(c1)[N]C(C1CC1)=N2 + hydrogen atom ([H])", "bond_dissociation_enthalpy_kj_per_mol": 411.6}

CSC1=CCCS1(=O)=O

{"bond": "C-H", "radicals_formed": "CSC1=[C]CCS1(=O)=O + hydrogen atom ([H])", "bond_dissociation_enthalpy_kj_per_mol": 470.8}
{"bond": "C-H", "radicals_formed": "CSC1=CC[CH]S1(=O)=O + hydrogen atom ([H])", "bond_dissociation_enthalpy_kj_per_mol": 415.9}
{"bond": "C-H", "radicals_formed": "[CH2]SC1=CCCS1(=O)=O + hydrogen atom ([H])", "bond_dissociation_enthalpy_kj_per_mol": 401.0}
{"bond": "C-S", "radicals_formed": "C[S] + O=S1(=O)[C]=CCC1", "bond_dissociation_enthalpy_kj_per_mol": 383.6}
{"bond": "C-H", "radicals_formed": "CSC1=C[CH]CS1(=O)=O + hydrogen atom ([H])", "bond_dissociation_enthalpy_kj_per_mol": 342.1}
{"bond": "C-S", "radicals_formed": "methyl radical ([CH3]) + O=S1(=O)CCC=C1[S]", "bond_dissociation_enthalpy_kj_per_mol": 290.3}

CCCC(=O)c1cccc(C=O)c1

{"bond": "C-H", "radicals_formed": "CCCC(=O)c1cc[c]c(C=O)c1 + hydrogen atom ([H])", "bond_dissociation_enthalpy_kj_per_mol": 474.3}
{"bond": "C-H", "radicals_formed": "CCCC(=O)c1c[c]cc(C=O)c1 + hydrogen atom ([H])", "bond_dissociation_enthalpy_kj_per_mol": 473.1}
{"bond": "C-H", "radicals_formed": "CCCC(=O)c1[c]c(C=O)ccc1 + hydrogen atom ([H])", "bond_dissociation_enthalpy_kj_per_mol": 471.0}
{"bond": "C-H", "radicals_formed": "CCCC(=O)c1[c]ccc(C=O)c1 + hydrogen atom ([H])", "bond_dissociation_enthalpy_kj_per_mol": 468.4}
{"bond": "C-H", "radicals_formed": "[CH2]CCC(=O)c1cccc(C=O)c1 + hydrogen atom ([H])", "bond_dissociation_enthalpy_kj_per_mol": 424.2}
{"bond": "C-H", "radicals_formed": "C[CH]CC(=O)c1cccc(C=O)c1 + hydrogen atom ([H])", "bond_dissociation_enthalpy_kj_per_mol": 413.5}
{"bond": "C-C", "radicals_formed": "CCCC(=O)c1c[c]ccc1 + formyl radical ([CH]=O)", "bond_dissociation_enthalpy_kj_per_mol": 413.3}
{"bond": "C-C", "radicals_formed": "CCC[C]=O + O=Cc1c[c]ccc1", "bond_dissociation_enthalpy_kj_per_mol": 409.0}
{"bond": "C-H", "radicals_formed": "CC[CH]C(=O)c1cccc(C=O)c1 + hydrogen atom ([H])", "bond_dissociation_enthalpy_kj_per_mol": 383.2}
{"bond": "C-H", "radicals_formed": "CCCC(=O)c1cccc([C]=O)c1 + hydrogen atom ([H])", "bond_dissociation_enthalpy_kj_per_mol": 380.7}
{"bond": "C-C", "radicals_formed": "methyl radical ([CH3]) + [CH2]CC(=O)c1cccc(C=O)c1", "bond_dissociation_enthalpy_kj_per_mol": 374.6}
{"bond": "C-C", "radicals_formed": "[CH2]CC + O=[C]c1cccc(C=O)c1", "bond_dissociation_enthalpy_kj_per_mol": 355.7}
{"bond": "C-C", "radicals_formed": "ethyl radical ([CH2]C) + [CH2]C(=O)c1cccc(C=O)c1", "bond_dissociation_enthalpy_kj_per_mol": 349.2}

CSCCC(S)CC1CC1

{"bond": "C-H", "radicals_formed": "CSCCC(S)CC1[CH]C1 + hydrogen atom ([H])", "bond_dissociation_enthalpy_kj_per_mol": 456.1}
{"bond": "C-H", "radicals_formed": "CSCCC(S)C[C]1CC1 + hydrogen atom ([H])", "bond_dissociation_enthalpy_kj_per_mol": 441.4}
{"bond": "C-C", "radicals_formed": "[CH2]C(S)CCSC + [CH]1CC1", "bond_dissociation_enthalpy_kj_per_mol": 408.6}
{"bond": "C-H", "radicals_formed": "CSCCC(S)[CH]C1CC1 + hydrogen atom ([H])", "bond_dissociation_enthalpy_kj_per_mol": 403.1}
{"bond": "C-H", "radicals_formed": "CSC[CH]C(S)CC1CC1 + hydrogen atom ([H])", "bond_dissociation_enthalpy_kj_per_mol": 402.2}
{"bond": "C-H", "radicals_formed": "CSCC[C](S)CC1CC1 + hydrogen atom ([H])", "bond_dissociation_enthalpy_kj_per_mol": 394.0}
{"bond": "C-H", "radicals_formed": "[CH2]SCCC(S)CC1CC1 + hydrogen atom ([H])", "bond_dissociation_enthalpy_kj_per_mol": 390.7}
{"bond": "C-H", "radicals_formed": "CS[CH]CC(S)CC1CC1 + hydrogen atom ([H])", "bond_dissociation_enthalpy_kj_per_mol": 390.7}
{"bond": "S-H", "radicals_formed": "CSCCC([S])CC1CC1 + hydrogen atom ([H])", "bond_dissociation_enthalpy_kj_per_mol": 354.9}
{"bond": "C-C", "radicals_formed": "[CH2]CSC + S[CH]CC1CC1", "bond_dissociation_enthalpy_kj_per_mol": 347.4}
{"bond": "C-C", "radicals_formed": "CSCC[CH]S + [CH2]C1CC1", "bond_dissociation_enthalpy_kj_per_mol": 341.3}
{"bond": "C-C", "radicals_formed": "[CH2]SC + [CH2]C(S)CC1CC1", "bond_dissociation_enthalpy_kj_per_mol": 339.6}
{"bond": "C-S", "radicals_formed": "CSCC[CH]CC1CC1 + sulfanyl radical ([SH])", "bond_dissociation_enthalpy_kj_per_mol": 313.8}
{"bond": "C-S", "radicals_formed": "methyl radical ([CH3]) + [S]CCC(S)CC1CC1", "bond_dissociation_enthalpy_kj_per_mol": 307.2}
{"bond": "C-S", "radicals_formed": "C[S] + [CH2]CC(S)CC1CC1", "bond_dissociation_enthalpy_kj_per_mol": 306.7}

O=P(O)(O)c1ccc(S)cc1

{"bond": "O-P", "radicals_formed": "O=[P](O)c1ccc(S)cc1 + hydroxyl radical ([OH])", "bond_dissociation_enthalpy_kj_per_mol": 502.3}
{"bond": "O-H", "radicals_formed": "[O]P(=O)(O)c1ccc(S)cc1 + hydrogen atom ([H])", "bond_dissociation_enthalpy_kj_per_mol": 478.4}
{"bond": "C-H", "radicals_formed": "O=P(O)(O)c1c[c]c(S)cc1 + hydrogen atom ([H])", "bond_dissociation_enthalpy_kj_per_mol": 475.5}
{"bond": "C-H", "radicals_formed": "O=P(O)(O)c1[c]cc(S)cc1 + hydrogen atom ([H])", "bond_dissociation_enthalpy_kj_per_mol": 474.2}
{"bond": "C-P", "radicals_formed": "O=[P](O)O + Sc1cc[c]cc1", "bond_dissociation_enthalpy_kj_per_mol": 434.6}
{"bond": "C-S", "radicals_formed": "O=P(O)(O)c1cc[c]cc1 + sulfanyl radical ([SH])", "bond_dissociation_enthalpy_kj_per_mol": 368.6}
{"bond": "S-H", "radicals_formed": "O=P(O)(O)c1ccc([S])cc1 + hydrogen atom ([H])", "bond_dissociation_enthalpy_kj_per_mol": 343.0}